Calculated bond dissociation enthalpy by substituent (gas phase, 298.15 K, ±0.02 eV)

| substituent | molecule | product | bond dissociation enthalpy (eV) |
| --- | --- | --- | --- |
| dimethylamino | C=CCC(N)CN(C)C | C=CC[C](N)CN(C)C + [H] | 3.903 |
| acetoxy | C=CCC(N)COC(C)=O | C=CC[C](N)COC(C)=O + [H] | 3.914 |
| mercapto | C=CCC(N)CS | C=CC[C](N)CS + [H] | 3.914 |
| H | C=CCC(C)N | C=CC[C](C)N + [H] | 3.929 |
| phenyl | C=CCC(N)Cc1ccccc1 | C=CC[C](N)Cc1ccccc1 + [H] | 3.956 |
| ethyl | C=CCC(N)CCC | C=CC[C](N)CCC + [H] | 3.957 |
| methyl | C=CCC(N)CC | C=CC[C](N)CC + [H] | 3.957 |
| cyano | C=CCC(N)CC#N | C=CC[C](N)CC#N + [H] | 3.971 |
| ethynyl | C#CCC(N)CC=C | C#CC[C](N)CC=C + [H] | 3.972 |
| benzyl | C=CCC(N)CCc1ccccc1 | C=CC[C](N)CCc1ccccc1 + [H] | 3.974 |
| hydroxymethyl | C=CCC(N)CCO | C=CC[C](N)CCO + [H] | 3.988 |
| carboxy | C=CCC(N)CC(=O)O | C=CC[C](N)CC(=O)O + [H] | 3.996 |

| substituent | molecule | product | bond dissociation enthalpy (eV) |
| --- | --- | --- | --- |
| methylsulfonyl | CC(=O)OCC(=O)CS(C)(=O)=O | CC(=O)O[CH]C(=O)CS(C)(=O)=O + [H] | 3.868 |
| 2-hydroxyethyl | CC(=O)OCC(=O)CCCO | CC(=O)O[CH]C(=O)CCCO + [H] | 3.868 |
| bromo | CC(=O)OCC(=O)CBr | CC(=O)O[CH]C(=O)CBr + [H] | 3.884 |
| fluoro | CC(=O)OCC(=O)CF | CC(=O)O[CH]C(=O)CF + [H] | 3.895 |
| cyano | CC(=O)OCC(=O)CC#N | CC(=O)O[CH]C(=O)CC#N + [H] | 3.900 |
| methoxy | COCC(=O)COC(C)=O | COCC(=O)[CH]OC(C)=O + [H] | 3.914 |
| vinyl | C=CCC(=O)COC(C)=O | C=CCC(=O)[CH]OC(C)=O + [H] | 3.918 |
| 4-methoxyphenyl | COc1ccc(CC(=O)COC(C)=O)cc1 | COc1ccc(CC(=O)[CH]OC(C)=O)cc1 + [H] | 3.938 |
| chloro | CC(=O)OCC(=O)CCl | CC(=O)O[CH]C(=O)CCl + [H] | 3.949 |
| acetyl | CC(=O)CC(=O)COC(C)=O | CC(=O)CC(=O)[CH]OC(C)=O + [H] | 3.955 |
| benzyl | CC(=O)OCC(=O)CCc1ccccc1 | CC(=O)O[CH]C(=O)CCc1ccccc1 + [H] | 3.972 |
| acetamido | CC(=O)NCC(=O)COC(C)=O | CC(=O)NCC(=O)[CH]OC(C)=O + [H] | 3.993 |

| substituent | molecule | product | bond dissociation enthalpy (eV) |
| --- | --- | --- | --- |
| mercapto | CC(C)(C)c1ccc(S)[nH]1 | CC(C)(C)c1[c]cc(S)[nH]1 + [H] | 5.116 |
| amino | CC(C)(C)c1ccc(N)[nH]1 | CC(C)(C)c1[c]cc(N)[nH]1 + [H] | 5.135 |
| dimethylamino | CN(C)c1ccc(C(C)(C)C)[nH]1 | CN(C)c1c[c]c(C(C)(C)C)[nH]1 + [H] | 5.135 |
| cyclopropyl | CC(C)(C)c1ccc(C2CC2)[nH]1 | CC(C)(C)c1[c]cc(C2CC2)[nH]1 + [H] | 5.147 |
| methoxy | COc1ccc(C(C)(C)C)[nH]1 | COc1c[c]c(C(C)(C)C)[nH]1 + [H] | 5.148 |
| tert-butyl | CC(C)(C)c1ccc(C(C)(C)C)[nH]1 | CC(C)(C)c1[c]cc(C(C)(C)C)[nH]1 + [H] | 5.148 |
| benzyl | CC(C)(C)c1ccc(Cc2ccccc2)[nH]1 | CC(C)(C)c1[c]cc(Cc2ccccc2)[nH]1 + [H] | 5.149 |
| methyl | Cc1ccc(C(C)(C)C)[nH]1 | Cc1c[c]c(C(C)(C)C)[nH]1 + [H] | 5.151 |
| hydroxy | CC(C)(C)c1ccc(O)[nH]1 | CC(C)(C)c1[c]cc(O)[nH]1 + [H] | 5.151 |
| 4-chlorophenyl | CC(C)(C)c1ccc(-c2ccc(Cl)cc2)[nH]1 | CC(C)(C)c1[c]cc(-c2ccc(Cl)cc2)[nH]1 + [H] | 5.162 |
| ethynyl | C#Cc1ccc(C(C)(C)C)[nH]1 | C#Cc1c[c]c(C(C)(C)C)[nH]1 + [H] | 5.165 |
| cyano | CC(C)(C)c1ccc(C#N)[nH]1 | CC(C)(C)c1[c]cc(C#N)[nH]1 + [H] | 5.186 |